Conformers of C[S@@](=O)C/N=C/c1ccncc1, computed (isolated molecules, atoms numbered as in the SMILES, hydrogens last, machine-learned potential, ±0.4 kJ/mol)

conformer  shape                                                ΔE (kJ/mol)
1          C1-S2-C4-N5 -56°; S2-C4-N5-C6 -80°; N5-C6-C7-C8 2°   0.00
2          C1-S2-C4-N5 -179°; S2-C4-N5-C6 88°; N5-C6-C7-C8 -2°  7.37
3          C1-S2-C4-N5 63°; S2-C4-N5-C6 102°; N5-C6-C7-C8 -4°   8.53